Calculated bond dissociation enthalpy by substituent (isolated molecules, 298.15 K, ±0.02 eV)

substituent: molecule | product | bond dissociation enthalpy (eV)
- hydroxymethyl: CC(C)CNC(=O)NCCO | CC(C)C[N]C(=O)NCCO + [H] | 4.364
- H: CNC(=O)NCC(C)C | CNC(=O)[N]CC(C)C + [H] | 4.384
- formyl: CC(C)CNC(=O)NCC=O | CC(C)C[N]C(=O)NCC=O + [H] | 4.427
- acetyl: CC(=O)CNC(=O)NCC(C)C | CC(=O)CNC(=O)[N]CC(C)C + [H] | 4.445
- carboxy: CC(C)CNC(=O)NCC(=O)O | CC(C)C[N]C(=O)NCC(=O)O + [H] | 4.455
- trifluoromethyl: CC(C)CNC(=O)NCC(F)(F)F | CC(C)C[N]C(=O)NCC(F)(F)F + [H] | 4.463
- cyano: CC(C)CNC(=O)NCC#N | CC(C)C[N]C(=O)NCC#N + [H] | 4.466
- chloro: CC(C)CNC(=O)NCCl | CC(C)C[N]C(=O)NCCl + [H] | 4.495

- vinyl: C=CCC(=O)COO | [CH2]C=C + O=[C]COO | 3.023
- phenyl: O=C(COO)Cc1ccccc1 | O=[C]COO + [CH2]c1ccccc1 | 3.146
- chloro: O=C(CCl)COO | O=[C]COO + [CH2]Cl | 3.472
- cyclopropyl: O=C(COO)CC1CC1 | O=[C]COO + [CH2]C1CC1 | 3.548
- trifluoromethyl: O=C(COO)CC(F)(F)F | O=[C]COO + [CH2]C(F)(F)F | 3.621
- isopropyl: CC(C)CC(=O)COO | [CH2]C(C)C + O=[C]COO | 3.706
- H: CC(=O)COO | [CH3] + O=[C]COO | 3.713
- methylsulfonyl: CS(=O)(=O)CC(=O)COO | [CH2]S(C)(=O)=O + O=[C]COO | 3.790